# Computed isomers (isolated molecules, 298.15 K)

## C7H13NO2 (±0.8 kJ/mol)

{"isomer": "CC/N=C(/C[C@@H]1CO1)OC", "enthalpy_above_the_lowest_of_these_kj_per_mol": 16}
{"isomer": "CC/N=C(\\C[C@@H]1CO1)OC", "enthalpy_above_the_lowest_of_these_kj_per_mol": 0}

## C10H16O2S (±2 kJ/mol)

{"isomer": "C=C[C@@H](OC(=O)CSC)C1CCC1", "enthalpy_above_the_lowest_of_these_kj_per_mol": 175}
{"isomer": "O=C[C@@H]1C[C@H]2CCCS[C@@H]2CCO1", "enthalpy_above_the_lowest_of_these_kj_per_mol": 110}
{"isomer": "COC(=O)[C@@H]1CC[C@H]2CCS[C@H]2C1", "enthalpy_above_the_lowest_of_these_kj_per_mol": 0}

## C4H3F6NO (±0.9 kJ/mol)

{"isomer": "FC(F)(F)C/N=C/OC(F)(F)F", "enthalpy_above_the_lowest_of_these_kj_per_mol": 4}
{"isomer": "FC(F)(F)C/N=C\\OC(F)(F)F", "enthalpy_above_the_lowest_of_these_kj_per_mol": 0}

## C3H3NO2 (±1.2 kJ/mol)

{"isomer": "Oc1cocn1", "enthalpy_above_the_lowest_of_these_kj_per_mol": 0}
{"isomer": "Oc1cnoc1", "enthalpy_above_the_lowest_of_these_kj_per_mol": 129}

## C9H7NO4 (±1 kJ/mol)

{"isomer": "C=C/C=C(\\C(=O)[N+](=O)[O-])c1ccco1", "enthalpy_above_the_lowest_of_these_kj_per_mol": 2}
{"isomer": "C=C/C=C(/C(=O)[N+](=O)[O-])c1ccco1", "enthalpy_above_the_lowest_of_these_kj_per_mol": 0}

## C12H9F3 (±1 kJ/mol)

{"isomer": "C#Cc1cccc(/C=C/CC(F)(F)F)c1", "enthalpy_above_the_lowest_of_these_kj_per_mol": 0}
{"isomer": "C#Cc1cccc(/C=C\\CC(F)(F)F)c1", "enthalpy_above_the_lowest_of_these_kj_per_mol": 7}